Computed acidities (gas phase, 298.15 K, ±0.02 eV)

**C#Cc1cc[nH]c1**

ion formed        atom  deprotonation enthalpy (eV)
C#Cc1cc[n-]c1     N     15.126
[C-]#Cc1cc[nH]c1  C     16.462

**C=CC1CCCC(O)N1**

ion formed         atom  deprotonation enthalpy (eV)
C=CC1CCCC([O-])N1  O     15.963
C=CC1CCCC(O)[N-]1  N     16.377

**C=COC(=O)CCOC**

ion formed         atom  deprotonation enthalpy (eV)
C=COC(=O)[CH-]COC  C     15.394

**NCc1cncnn1**

ion formed      atom  deprotonation enthalpy (eV)
[NH-]Cc1cncnn1  N     16.317

**C#Cc1ccc(O)cn1**

ion formed         atom  deprotonation enthalpy (eV)
C#Cc1ccc([O-])cn1  O     14.560
[C-]#Cc1ccc(O)cn1  C     16.058

**C=CCCC(O)C=C**

ion formed       atom  deprotonation enthalpy (eV)
C=CCCC([O-])C=C  O     16.002